# Bond strengths, calculated (isolated molecules, 298.15 K, some bonds left out, from a machine-learned potential, ±2 kJ/mol)

## CC(=O)C1CCCCC1S(C)(=O)=O

bond: radicals formed | bond dissociation enthalpy (kJ/mol)
C-S: CC(=O)C1CCCCC1[S](=O)=O + methyl radical, [CH3] | 300.7
C-S: CC(=O)C1[CH]CCCC1 + C[S](=O)=O | 308.0
C-C: acetyl radical, C[C]=O + CS(=O)(=O)C1[CH]CCCC1 | 352.4
C-C: methyl radical, [CH3] + CS(=O)(=O)C1CCCCC1[C]=O | 364.7
C-H: CC(=O)[C]1CCCCC1S(C)(=O)=O + hydrogen atom, [H] | 371.0
C-H: [CH2]C(=O)C1CCCCC1S(C)(=O)=O + hydrogen atom, [H] | 405.7
C-H: CC(=O)C1CC[CH]CC1S(C)(=O)=O + hydrogen atom, [H] | 415.7
C-H: CC(=O)C1C[CH]CCC1S(C)(=O)=O + hydrogen atom, [H] | 416.2
C-H: CC(=O)C1CCC[CH]C1S(C)(=O)=O + hydrogen atom, [H] | 416.9
C-H: CC(=O)C1[CH]CCCC1S(C)(=O)=O + hydrogen atom, [H] | 418.5
C-H: [CH2]S(=O)(=O)C1CCCCC1C(C)=O + hydrogen atom, [H] | 436.9

## CC(=O)NC1CCCCC1C(C)=O

C-C: CC(=O)NC1[CH]CCCC1 + acetyl radical, C[C]=O | 349.4
C-C: CC(=O)NC1CCCCC1[C]=O + methyl radical, [CH3] | 353.6
C-C: methyl radical, [CH3] + CC(=O)C1CCCCC1N[C]=O | 368.3
C-H: CC(=O)NC1CCCC[C]1C(C)=O + hydrogen atom, [H] | 375.2
C-H: CC(=O)N[C]1CCCCC1C(C)=O + hydrogen atom, [H] | 399.1
C-H: [CH2]C(=O)C1CCCCC1NC(C)=O + hydrogen atom, [H] | 404.1
C-N: acetyl radical, C[C]=O + CC(=O)C1CCCCC1[NH] | 405.3
C-N: CC([NH])=O + CC(=O)C1[CH]CCCC1 | 407.8
C-H: [CH2]C(=O)NC1CCCCC1C(C)=O + hydrogen atom, [H] | 412.0
C-H: CC(=O)NC1CCC[CH]C1C(C)=O + hydrogen atom, [H] | 413.2
C-H: CC(=O)NC1C[CH]CCC1C(C)=O + hydrogen atom, [H] | 414.6
C-H: CC(=O)NC1CC[CH]CC1C(C)=O + hydrogen atom, [H] | 415.3
C-H: CC(=O)NC1[CH]CCCC1C(C)=O + hydrogen atom, [H] | 416.8
N-H: CC(=O)[N]C1CCCCC1C(C)=O + hydrogen atom, [H] | 450.0

## CC(=O)NC1CCCCC1C1CC1

C-C: methyl radical, [CH3] + O=[C]NC1CCCCC1C1CC1 | 368.7
C-H: CC(=O)N[C]1CCCCC1C1CC1 + hydrogen atom, [H] | 404.5
C-N: acetyl radical, C[C]=O + [NH]C1CCCCC1C1CC1 | 405.6
C-N: CC([NH])=O + [CH]1CCCCC1C1CC1 | 405.6
C-H: CC(=O)NC1CCCC[C]1C1CC1 + hydrogen atom, [H] | 407.9
C-H: [CH2]C(=O)NC1CCCCC1C1CC1 + hydrogen atom, [H] | 412.1
C-C: CC(=O)NC1[CH]CCCC1 + [CH]1CC1 | 413.3
C-H: CC(=O)NC1CC[CH]CC1C1CC1 + hydrogen atom, [H] | 414.6
C-H: CC(=O)NC1[CH]CCCC1C1CC1 + hydrogen atom, [H] | 415.5
C-H: CC(=O)NC1CCC[CH]C1C1CC1 + hydrogen atom, [H] | 415.7
C-H: CC(=O)NC1C[CH]CCC1C1CC1 + hydrogen atom, [H] | 416.9
C-H: CC(=O)NC1CCCCC1[C]1CC1 + hydrogen atom, [H] | 444.5
N-H: CC(=O)[N]C1CCCCC1C1CC1 + hydrogen atom, [H] | 445.4
C-H: CC(=O)NC1CCCCC1C1[CH]C1 + hydrogen atom, [H] | 454.9